Calculated vibrations (isolated molecules, harmonic):

**CS(=O)(=O)c1cc(C2CC2)n[nH]1, C7H10N2O2S**

Frequencies (harmonic, cm-1): 27, 52, 91, 108, 176, 194, 216, 274, 302, 321, 397, 430, 480, 505, 566, 584, 666, 681, 721, 785, 799, 823, 836, 910, 928, 971, 979, 994, 1026, 1058, 1084, 1088, 1123, 1130, 1180, 1212, 1214, 1227, 1264, 1355, 1359, 1388, 1398, 1459, 1461, 1468, 1481, 1498, 1534, 1576, 3061, 3150, 3152, 3167, 3179, 3186, 3241, 3254, 3273, 3653
Zero-point energy: 108.2 kcal/mol
Entropy at 298.15 K (vibrations below 60 cm^-1 counted as 60): 446.1 J/(mol K)
Rotational constants (GHz): 2.543, 0.403, 0.389

**Cc1cnc(CCO)o1, C6H9NO2**

Frequencies (harmonic, cm-1): 40, 141, 155, 168, 217, 265, 313, 381, 499, 593, 634, 640, 695, 726, 839, 881, 939, 982, 992, 1038, 1071, 1080, 1108, 1147, 1214, 1225, 1255, 1267, 1330, 1405, 1412, 1427, 1456, 1480, 1485, 1504, 1513, 1620, 1666, 3021, 3048, 3050, 3094, 3109, 3118, 3146, 3276, 3742
Zero-point energy: 93.5 kcal/mol
Entropy at 298.15 K (vibrations below 60 cm^-1 counted as 60): 382.3 J/(mol K)
Rotational constants (GHz): 4.996, 0.930, 0.812

**C/C=C/c1cccc(C(=O)OC)c1, C11H12O2**

Frequencies (harmonic, cm-1): 28, 46, 91, 103, 129, 163, 183, 197, 210, 288, 296, 344, 372, 422, 431, 500, 536, 625, 686, 694, 757, 808, 814, 838, 901, 936, 946, 967, 990, 1001, 1016, 1038, 1067, 1107, 1132, 1138, 1186, 1187, 1218, 1235, 1291, 1323, 1333, 1347, 1357, 1418, 1472, 1486, 1488, 1496, 1500, 1509, 1518, 1628, 1655, 1711, 1777, 3032, 3065, 3093, 3120, 3137, 3147, 3156, 3174, 3178, 3198, 3207, 3225
Zero-point energy: 128.2 kcal/mol
Entropy at 298.15 K (vibrations below 60 cm^-1 counted as 60): 471.2 J/(mol K)
Rotational constants (GHz): 1.518, 0.407, 0.323

**O=[N+]([O-])c1ncnc2ccccc12, C8H5N3O2**

Frequencies (harmonic, cm-1): 42, 91, 170, 177, 206, 348, 362, 415, 459, 468, 516, 543, 615, 676, 688, 744, 787, 810, 818, 830, 890, 892, 977, 988, 1013, 1026, 1042, 1112, 1175, 1191, 1273, 1289, 1325, 1374, 1395, 1420, 1440, 1492, 1528, 1604, 1608, 1636, 1670, 3194, 3206, 3208, 3217, 3221
Zero-point energy: 78.9 kcal/mol
Entropy at 298.15 K (vibrations below 60 cm^-1 counted as 60): 402.6 J/(mol K)
Rotational constants (GHz): 1.393, 0.766, 0.522

**C[P@](CCCN)Nc1ncno1, C6H13N4OP**

Frequencies (harmonic, cm-1): 2, 45, 63, 73, 104, 186, 194, 216, 238, 255, 306, 315, 342, 389, 399, 466, 623, 628, 691, 725, 771, 807, 837, 852, 859, 881, 891, 904, 924, 929, 970, 977, 1000, 1034, 1062, 1118, 1133, 1212, 1250, 1271, 1277, 1306, 1314, 1336, 1344, 1389, 1428, 1448, 1462, 1474, 1495, 1512, 1519, 1583, 1646, 1658, 3012, 3021, 3028, 3034, 3068, 3068, 3081, 3119, 3127, 3197, 3260, 3496, 3580
Zero-point energy: 129.0 kcal/mol
Entropy at 298.15 K (vibrations below 60 cm^-1 counted as 60): 478.4 J/(mol K)
Rotational constants (GHz): 1.394, 0.503, 0.405

**C[Si](C)(C)NN[C@H]1CCNC[C@@H]1NOC(=O)Oc1c[nH]cn1, C12H24N6O3Si**

Frequencies (harmonic, cm-1): 14, 20, 29, 30, 38, 48, 72, 76, 97, 107, 126, 132, 147, 154, 167, 174, 192, 212, 223, 234, 266, 286, 304, 320, 340, 362, 375, 428, 443, 455, 461, 502, 524, 544, 577, 611, 625, 648, 674, 688, 695, 702, 727, 747, 763, 764, 780, 785, 798, 804, 817, 834, 848, 862, 867, 896, 907, 921, 944, 954, 972, 990, 1008, 1021, 1050, 1085, 1092, 1112, 1118, 1141, 1147, 1174, 1184, 1201, 1228, 1250, 1262, 1286, 1287, 1289, 1293, 1298, 1324, 1330, 1335, 1360, 1362, 1376, 1386, 1399, 1406, 1412, 1456, 1461, 1463, 1468, 1470, 1477, 1479, 1482, 1492, 1498, 1499, 1502, 1519, 1528, 1620, 1818, 2963, 3004, 3022, 3028, 3029, 3030, 3039, 3043, 3074, 3093, 3105, 3108, 3108, 3110, 3112, 3116, 3117, 3272, 3300, 3445, 3452, 3513, 3525, 3679
Zero-point energy: 239.9 kcal/mol
Entropy at 298.15 K (vibrations below 60 cm^-1 counted as 60): 697.7 J/(mol K)
Rotational constants (GHz): 0.307, 0.139, 0.108